# Calculated proton affinities (isolated molecules, 298.15 K, ±3 kJ/mol)

## O=C(Nc1ccccc1)c1ccc2cccnc2c1

ion formed: atom; proton affinity (kJ/mol)
O=C(Nc1ccccc1)c1ccc2ccc[nH+]c2c1: N; 944.2
[OH+]=C(Nc1ccccc1)c1ccc2cccnc2c1: O; 907.2

## O=C(Nc1ccccc1)c1ccc2nccc(OCCO)c2c1

O=C(Nc1ccccc1)c1ccc2[nH+]ccc(OCCO)c2c1: N; 978.0
OCCOc1ccnc2ccc(C(=[OH+])Nc3ccccc3)cc12: O; 922.3
O=C(Nc1ccccc1)c1ccc2nccc([OH+]CCO)c2c1: O; 804.4

## O=C(Nc1ccccc1)c1ccc[nH]1

[OH+]=C(Nc1ccccc1)c1ccc[nH]1: O; 906.4

## O=C(Nc1ccccc1)c1ccnc2c1CCS2

O=C(Nc1ccccc1)c1cc[nH+]c2c1CCS2: N; 943.8
[OH+]=C(Nc1ccccc1)c1ccnc2c1CCS2: O; 879.6
O=C(Nc1ccccc1)c1ccnc2c1CC[SH+]2: S; 833.3